Effects of one substituent, computed (gas phase, 298.15 K, from a machine-learned potential, ±2 kJ/mol):

Bond dissociation enthalpy:

{"substituent": "4-methoxyphenyl", "molecule": "CC#Cc1ccc(OC)cc1", "product": "[CH3] + [C]#Cc1ccc(OC)cc1", "bond_dissociation_enthalpy_kj_per_mol": 506}
{"substituent": "vinyl", "molecule": "C=CC#CC", "product": "[C]#CC=C + [CH3]", "bond_dissociation_enthalpy_kj_per_mol": 518}
{"substituent": "propynyl", "molecule": "CC#CC#CC", "product": "[CH3] + [C]#CC#CC", "bond_dissociation_enthalpy_kj_per_mol": 518}
{"substituent": "bromo", "molecule": "CC#CBr", "product": "[CH3] + [C]#CBr", "bond_dissociation_enthalpy_kj_per_mol": 524}
{"substituent": "allyl", "molecule": "C=CCC#CC", "product": "[C]#CCC=C + [CH3]", "bond_dissociation_enthalpy_kj_per_mol": 525}

Deprotonation enthalpy:

{"substituent": "2-hydroxyethyl", "molecule": "CC(=O)OCC(=O)CCCO", "product": "CC(=O)O[CH-]C(=O)CCCO", "deprotonation_enthalpy_kj_per_mol": 1462}
{"substituent": "benzyl", "molecule": "CC(=O)OCC(=O)CCc1ccccc1", "product": "CC(=O)O[CH-]C(=O)CCc1ccccc1", "deprotonation_enthalpy_kj_per_mol": 1489}
{"substituent": "amino", "molecule": "CC(=O)OCC(=O)CN", "product": "CC(=O)O[CH-]C(=O)CN", "deprotonation_enthalpy_kj_per_mol": 1490}
{"substituent": "H", "molecule": "CC(=O)COC(C)=O", "product": "CC(=O)[CH-]OC(C)=O", "deprotonation_enthalpy_kj_per_mol": 1496}
{"substituent": "methyl", "molecule": "CCC(=O)COC(C)=O", "product": "CCC(=O)[CH-]OC(C)=O", "deprotonation_enthalpy_kj_per_mol": 1507}

{"substituent": "carboxymethyl", "molecule": "NC(=O)CC(O)CC(=O)O", "product": "NC(=O)[CH-]C(O)CC(=O)O", "deprotonation_enthalpy_kj_per_mol": 1472}
{"substituent": "fluoro", "molecule": "NC(=O)CC(O)F", "product": "NC(=O)[CH-]C(O)F", "deprotonation_enthalpy_kj_per_mol": 1494}
{"substituent": "chloromethyl", "molecule": "NC(=O)CC(O)CCl", "product": "NC(=O)[CH-]C(O)CCl", "deprotonation_enthalpy_kj_per_mol": 1506}
{"substituent": "phenyl", "molecule": "NC(=O)CC(O)c1ccccc1", "product": "NC(=O)[CH-]C(O)c1ccccc1", "deprotonation_enthalpy_kj_per_mol": 1519}
{"substituent": "H", "molecule": "NC(=O)CCO", "product": "NC(=O)[CH-]CO", "deprotonation_enthalpy_kj_per_mol": 1541}